# Geometry and vibrations (computed, isolated molecules, Å, at the energy minimum)

## c1cc2c(cn1)[C@@H]1NCC[C@@H](Sc3cc[nH]n3)[C@H]1CCC2, C16H20N4S

41
c1cc2c(cn1)[C@@H]1NCC[C@@H](Sc3cc[nH]n3)[C@H]1CCC2
C 2.9606 -2.4910 3.3524
C 3.2940 -2.5386 2.0053
C 2.7196 -1.6337 1.1190
C 1.8204 -0.6972 1.6413
C 1.5765 -0.7212 3.0126
N 2.1167 -1.5972 3.8661
C 1.1298 0.2896 0.7335
N 0.5090 1.3718 1.4841
C 0.0704 2.4497 0.5923
C -0.4768 1.9458 -0.7561
C -1.0100 0.5365 -0.5496
S -2.0076 -0.0623 -1.9433
C -3.4562 0.8862 -1.6911
C -4.5167 1.0027 -2.6196
C -5.4323 1.8135 -1.9933
N -4.9080 2.1320 -0.7919
N -3.6964 1.5763 -0.5796
C 0.1411 -0.4382 -0.2364
C 0.8626 -0.9460 -1.4848
C 1.8787 -2.0578 -1.2409
C 3.0605 -1.6794 -0.3438
H 3.3952 -3.1958 4.0498
H 4.0014 -3.2760 1.6494
H 0.9247 0.0189 3.4552
H 1.8979 0.7673 0.1131
H -0.2925 1.0139 1.9886
H -0.6995 3.0127 1.1182
H 0.9127 3.1240 0.4274
H -1.2668 2.6037 -1.1132
H 0.3048 1.9279 -1.5178
H -1.6982 0.5480 0.2955
H -4.5889 0.5605 -3.5960
H -6.3920 2.1827 -2.3077
H -5.3041 2.7150 -0.0800
H -0.2858 -1.2992 0.2879
H 0.1284 -1.3278 -2.1969
H 1.3626 -0.1055 -1.9776
H 1.3741 -2.9287 -0.8148
H 2.2723 -2.3677 -2.2107
H 3.8616 -2.4054 -0.4841
H 3.4562 -0.7101 -0.6625

Harmonic vibrations (cm^-1): 23, 37, 55, 64, 90, 120, 165, 167, 191, 219, 236, 250, 276, 288, 312, 334, 342, 396, 400, 451, 468, 487, 493, 508, 526, 597, 602, 609, 648, 676, 686, 761, 768, 776, 786, 789, 832, 843, 865, 866, 881, 902, 914, 942, 942, 946, 962, 967, 990, 1004, 1040, 1054, 1058, 1070, 1090, 1095, 1099, 1127, 1140, 1159, 1162, 1189, 1200, 1214, 1222, 1234, 1250, 1253, 1264, 1271, 1285, 1296, 1314, 1324, 1336, 1343, 1361, 1371, 1376, 1379, 1388, 1391, 1394, 1409, 1430, 1446, 1482, 1489, 1492, 1493, 1496, 1501, 1507, 1530, 1552, 1611, 1642, 2997, 3011, 3019, 3025, 3028, 3038, 3050, 3069, 3075, 3077, 3082, 3094, 3115, 3167, 3186, 3193, 3265, 3282, 3512, 3694
Zero-point energy: 910.7 kJ/mol
Entropy at 298.15 K (vibrations below 60 cm^-1 counted as 60): 562.3 J/(mol K)
Rotational constants (GHz): 0.675, 0.148, 0.136

## c1cc2c(cn1)[C@@H]1OCC[C@@H]1CC2, C11H13NO

26
c1cc2c(cn1)[C@@H]1OCC[C@@H]1CC2
C 0.5504 3.0101 2.0149
C -0.5189 2.1300 1.9689
C -0.4267 0.9759 1.1926
C 0.7600 0.7679 0.4936
C 1.7770 1.7151 0.6135
N 1.6967 2.8201 1.3514
C 0.9643 -0.4302 -0.3860
O 0.8999 -0.0155 -1.7538
C 0.4689 -1.1193 -2.5550
C 0.0874 -2.2467 -1.5881
C -0.1027 -1.5117 -0.2635
C -1.4805 -0.8762 -0.1287
C -1.5547 -0.0182 1.1263
H 0.4910 3.9120 2.6109
H -1.4196 2.3443 2.5293
H 2.7065 1.5647 0.0758
H 1.9543 -0.8612 -0.1888
H -0.3795 -0.7836 -3.1520
H 1.2714 -1.4143 -3.2321
H 0.9015 -2.9658 -1.5027
H -0.8067 -2.7817 -1.9047
H 0.0927 -2.1580 0.5947
H -1.6754 -0.2544 -1.0062
H -2.2461 -1.6528 -0.1023
H -1.5045 -0.6613 2.0107
H -2.5065 0.5111 1.1814

Harmonic vibrations (cm^-1): 53, 84, 110, 200, 226, 256, 328, 361, 386, 437, 490, 543, 586, 688, 697, 715, 751, 777, 821, 843, 852, 902, 921, 940, 956, 961, 997, 1005, 1021, 1054, 1065, 1078, 1110, 1148, 1186, 1190, 1206, 1226, 1231, 1242, 1259, 1286, 1298, 1299, 1324, 1349, 1351, 1382, 1387, 1392, 1415, 1458, 1481, 1494, 1501, 1529, 1540, 1617, 1646, 2981, 3018, 3036, 3042, 3053, 3065, 3080, 3080, 3089, 3115, 3158, 3168, 3186
Zero-point energy: 584.5 kJ/mol
Entropy at 298.15 K (vibrations below 60 cm^-1 counted as 60): 414.5 J/(mol K)
Rotational constants (GHz): 1.743, 0.641, 0.507

## c1cc2c(cn1)C[C@@H](OCc1c[nH]cn1)CC2, C13H15N3O

32
c1cc2c(cn1)C[C@@H](OCc1c[nH]cn1)CC2
C -2.8676 -0.1175 1.4544
C -1.7245 -0.5807 2.0853
C -0.6337 -0.9973 1.3229
C -0.7568 -0.9326 -0.0641
C -1.9554 -0.4555 -0.5960
N -2.9987 -0.0452 0.1240
C 0.3776 -1.3193 -0.9730
C 1.7231 -1.2305 -0.2607
O 2.0813 0.0855 0.1392
C 2.1522 1.0401 -0.9110
C 0.8440 1.7226 -1.1566
C -0.0071 2.2727 -0.2364
N -1.0890 2.7111 -0.9560
C -0.8596 2.4074 -2.2579
N 0.3005 1.8131 -2.4192
C 1.6560 -2.0449 1.0197
C 0.6457 -1.4343 1.9877
H -3.7190 0.2139 2.0357
H -1.6777 -0.6091 3.1665
H -2.0606 -0.3821 -1.6734
H 0.2574 -2.3548 -1.3048
H 0.3606 -0.7009 -1.8705
H 2.5019 -1.6219 -0.9258
H 2.9121 1.7560 -0.5999
H 2.4840 0.5776 -1.8445
H 0.0438 2.3533 0.8338
H -1.9411 3.0809 -0.5764
H -1.5627 2.6389 -3.0385
H 2.6385 -2.0860 1.4882
H 1.3676 -3.0655 0.7603
H 1.0918 -0.5563 2.4581
H 0.4156 -2.1387 2.7887

Harmonic vibrations (cm^-1): 30, 51, 59, 89, 117, 173, 224, 248, 282, 293, 331, 369, 403, 429, 444, 513, 530, 538, 555, 616, 645, 681, 712, 737, 742, 758, 777, 818, 832, 841, 851, 897, 943, 948, 954, 964, 983, 992, 1003, 1022, 1069, 1075, 1097, 1106, 1128, 1145, 1179, 1199, 1209, 1218, 1235, 1251, 1271, 1271, 1285, 1293, 1318, 1354, 1362, 1372, 1381, 1389, 1407, 1412, 1449, 1473, 1473, 1483, 1497, 1502, 1525, 1528, 1600, 1614, 1643, 2996, 3028, 3032, 3043, 3048, 3082, 3092, 3094, 3103, 3148, 3164, 3182, 3265, 3280, 3672
Zero-point energy: 702.5 kJ/mol
Entropy at 298.15 K (vibrations below 60 cm^-1 counted as 60): 485.5 J/(mol K)
Rotational constants (GHz): 0.648, 0.558, 0.365

## c1cc2c(cn1)C[C@@H]1[C@@H](OC3CCCCC3)CC[C@H]21, C17H23NO

42
c1cc2c(cn1)C[C@@H]1[C@@H](OC3CCCCC3)CC[C@H]21
C -5.3715 -0.9918 1.8324
C -4.1088 -0.5987 2.2623
C -3.1276 -0.4118 1.2979
C -3.4462 -0.6350 -0.0342
C -4.7375 -1.0295 -0.3620
N -5.6960 -1.2051 0.5519
C -2.2622 -0.4057 -0.9316
C -1.1303 0.0599 0.0188
C 0.0755 -0.8922 0.0241
O 1.2457 -0.2298 0.4773
C 1.9006 0.5415 -0.5204
C 2.6599 1.6507 0.1827
C 3.4391 2.5050 -0.8128
C 4.3773 1.6498 -1.6581
C 3.6115 0.5329 -2.3598
C 2.8444 -0.3180 -1.3509
C -0.2877 -1.9234 1.0804
C -0.8464 -1.0624 2.2120
C -1.6932 -0.0015 1.4772
H -6.1679 -1.1417 2.5500
H -3.9135 -0.4434 3.3149
H -5.0225 -1.2106 -1.3920
H -1.9852 -1.3268 -1.4518
H -2.4751 0.3375 -1.7006
H -0.8075 1.0663 -0.2410
H 0.2505 -1.3355 -0.9613
H 1.1513 0.9934 -1.1855
H 3.3466 1.1870 0.8962
H 1.9585 2.2570 0.7574
H 2.7363 3.0238 -1.4720
H 3.9987 3.2757 -0.2821
H 4.9000 2.2689 -2.3884
H 5.1398 1.2066 -1.0109
H 4.2936 -0.0941 -2.9349
H 2.9084 0.9718 -3.0745
H 2.2896 -1.1094 -1.8580
H 3.5438 -0.8014 -0.6632
H 0.5693 -2.5289 1.3667
H -1.0658 -2.5822 0.6864
H -1.4358 -1.6286 2.9321
H -0.0254 -0.5810 2.7404
H -1.6343 0.9610 1.9849

Harmonic vibrations (cm^-1): 21, 36, 43, 66, 109, 138, 161, 206, 227, 240, 280, 312, 320, 369, 389, 411, 426, 453, 464, 491, 546, 549, 570, 595, 639, 708, 737, 760, 798, 811, 816, 844, 848, 860, 863, 878, 904, 907, 925, 938, 943, 951, 965, 977, 994, 1019, 1032, 1048, 1058, 1065, 1069, 1080, 1092, 1112, 1125, 1129, 1158, 1169, 1184, 1200, 1205, 1210, 1218, 1223, 1244, 1262, 1271, 1279, 1289, 1292, 1304, 1312, 1326, 1337, 1341, 1344, 1350, 1356, 1364, 1372, 1384, 1386, 1392, 1397, 1422, 1449, 1481, 1487, 1492, 1493, 1494, 1498, 1499, 1513, 1522, 1618, 1643, 2971, 3018, 3019, 3020, 3025, 3028, 3029, 3033, 3045, 3063, 3071, 3075, 3077, 3078, 3080, 3083, 3088, 3096, 3113, 3123, 3157, 3170, 3190
Zero-point energy: 979.4 kJ/mol
Entropy at 298.15 K (vibrations below 60 cm^-1 counted as 60): 527.5 J/(mol K)
Rotational constants (GHz): 1.148, 0.163, 0.158

## c1cc2c(cn1)C[C@@H]1[C@H](OC3CCCCC3)CC[C@@H]21, C17H23NO

42
c1cc2c(cn1)C[C@@H]1[C@H](OC3CCCCC3)CC[C@@H]21
C 2.1810 4.4888 2.2668
C 1.4898 3.3845 2.7683
C 1.2542 2.3340 1.9013
C 1.7077 2.4288 0.5766
C 2.3781 3.5717 0.1800
N 2.6182 4.5969 1.0114
C 1.3661 1.1698 -0.2046
C 1.1905 0.1907 0.9571
C 0.3753 -1.0944 1.0062
O -0.8856 -0.9455 0.3722
C -0.8713 -1.2521 -1.0179
C -1.0753 -2.7434 -1.2482
C -1.1593 -3.0618 -2.7387
C -2.2681 -2.2551 -3.4058
C -2.0700 -0.7619 -3.1685
C -1.9745 -0.4480 -1.6784
C 0.1344 -1.2647 2.5316
C 0.5116 0.0778 3.2241
C 0.5256 1.0332 2.0452
H 2.3950 5.3310 2.9128
H 1.1634 3.3649 3.7989
H 2.7520 3.6824 -0.8310
H 2.1367 0.8901 -0.9217
H 0.4240 1.3054 -0.7430
H 2.1934 -0.0558 1.3303
H 0.9012 -1.9539 0.5835
H 0.0937 -0.9517 -1.4485
H -0.2691 -3.3102 -0.7790
H -2.0055 -3.0309 -0.7506
H -0.2037 -2.8215 -3.2150
H -1.3227 -4.1303 -2.8839
H -3.2324 -2.5594 -2.9884
H -2.3026 -2.4674 -4.4752
H -2.8844 -0.1917 -3.6163
H -1.1496 -0.4391 -3.6649
H -2.9161 -0.6966 -1.1813
H -1.7951 0.6155 -1.5131
H -0.9194 -1.4979 2.6714
H 0.7135 -2.0958 2.9307
H 1.5059 0.0178 3.6702
H -0.1946 0.3447 4.0078
H -0.5120 1.2007 1.7279

Harmonic vibrations (cm^-1): 33, 38, 51, 89, 110, 140, 161, 200, 228, 233, 267, 295, 336, 357, 372, 424, 446, 452, 468, 480, 495, 554, 566, 573, 620, 661, 736, 751, 798, 806, 813, 822, 837, 852, 864, 897, 904, 912, 919, 935, 944, 952, 982, 990, 996, 1009, 1048, 1050, 1062, 1070, 1079, 1092, 1102, 1119, 1125, 1132, 1166, 1183, 1186, 1193, 1214, 1221, 1229, 1239, 1247, 1259, 1278, 1280, 1289, 1292, 1304, 1310, 1324, 1337, 1340, 1345, 1354, 1372, 1383, 1386, 1390, 1395, 1397, 1406, 1424, 1448, 1482, 1486, 1487, 1492, 1494, 1499, 1507, 1512, 1513, 1606, 1652, 2979, 2984, 2999, 3017, 3018, 3025, 3029, 3033, 3036, 3039, 3050, 3072, 3077, 3078, 3080, 3081, 3087, 3100, 3106, 3126, 3162, 3169, 3194
Zero-point energy: 979.2 kJ/mol
Entropy at 298.15 K (vibrations below 60 cm^-1 counted as 60): 527.3 J/(mol K)
Rotational constants (GHz): 0.780, 0.198, 0.170

## c1cc2c(cn1)C[C@H]1[C@@H](OC3CCCCC3)CC[C@@H]21, C17H23NO

42
c1cc2c(cn1)C[C@H]1[C@@H](OC3CCCCC3)CC[C@@H]21
C -5.3177 -1.1921 -1.9497
C -4.6730 -0.9911 -0.7340
C -3.2864 -1.0521 -0.7234
C -2.6119 -1.3020 -1.9097
C -3.3492 -1.4832 -3.0739
N -4.6843 -1.4330 -3.1033
C -1.1229 -1.3250 -1.7075
C -0.9339 -1.1443 -0.1793
C -0.1056 0.0967 0.1792
O 0.9789 0.2773 -0.7086
C 2.2460 0.5559 -0.1210
C 2.2567 1.8323 0.7099
C 3.6673 2.1282 1.2154
C 4.2220 0.9515 2.0109
C 4.2060 -0.3232 1.1743
C 2.7985 -0.6265 0.6657
C -1.1271 1.2293 0.1591
C -2.2962 0.6139 0.9213
C -2.3420 -0.8551 0.4275
H -6.3984 -1.1605 -2.0043
H -5.2453 -0.7991 0.1637
H -2.8595 -1.6792 -4.0206
H -0.6830 -2.2601 -2.0536
H -0.6289 -0.5250 -2.2594
H -0.4856 -2.0397 0.2481
H 0.2570 -0.0189 1.2050
H 2.8949 0.7138 -0.9868
H 1.8773 2.6565 0.1041
H 1.5863 1.7196 1.5673
H 3.6638 3.0339 1.8227
H 4.3220 2.3233 0.3609
H 3.6085 0.8018 2.9047
H 5.2347 1.1680 2.3534
H 4.5833 -1.1666 1.7535
H 4.8789 -0.1999 0.3204
H 2.7942 -1.5103 0.0264
H 2.1505 -0.8384 1.5208
H -0.7503 2.1490 0.6031
H -1.4007 1.4384 -0.8776
H -2.0898 0.6380 1.9929
H -3.2427 1.1264 0.7549
H -2.5927 -1.5282 1.2474

Harmonic vibrations (cm^-1): 10, 29, 62, 66, 113, 128, 184, 211, 228, 232, 279, 290, 332, 369, 395, 410, 422, 456, 475, 503, 508, 560, 567, 596, 632, 665, 739, 756, 799, 802, 809, 826, 842, 849, 860, 885, 906, 909, 925, 938, 939, 947, 977, 988, 995, 998, 1035, 1043, 1059, 1063, 1074, 1088, 1104, 1121, 1128, 1145, 1157, 1169, 1186, 1200, 1205, 1213, 1218, 1232, 1246, 1263, 1278, 1284, 1291, 1291, 1297, 1314, 1333, 1334, 1341, 1345, 1357, 1364, 1370, 1372, 1386, 1386, 1397, 1410, 1414, 1449, 1488, 1491, 1492, 1495, 1498, 1499, 1508, 1513, 1523, 1620, 1643, 3016, 3017, 3020, 3025, 3026, 3031, 3038, 3043, 3049, 3057, 3066, 3078, 3078, 3081, 3082, 3083, 3088, 3099, 3101, 3113, 3160, 3169, 3189
Zero-point energy: 980.0 kJ/mol
Entropy at 298.15 K (vibrations below 60 cm^-1 counted as 60): 526.7 J/(mol K)
Rotational constants (GHz): 1.219, 0.166, 0.159